Geometry (calculated, gas phase, Å, at the energy minimum)

38
C12H21ClN2O2
C -0.516 2.893 1.173
H -2.640 -0.406 -0.897
C 1.690 2.026 0.332
C -1.211 1.686 -1.367
H -0.656 3.396 0.219
H 1.507 2.152 -0.736
H 2.462 1.270 0.476
H 2.097 2.964 0.709
H -0.839 3.896 -3.301
N -0.634 2.338 -2.294
H -2.149 -2.749 -1.404
H 0.239 -4.016 0.171
C -0.304 -2.198 1.187
O -1.367 3.499 -2.606
H -0.412 -2.428 -1.326
H 0.279 0.225 -1.480
N 1.457 -1.302 -0.032
H 2.749 -2.615 1.013
C 1.938 -2.645 0.282
C 0.414 1.678 1.093
H -1.213 0.295 1.174
C -0.280 0.380 0.608
H 0.701 1.474 2.121
C 0.699 -3.326 0.876
C -0.635 0.383 -0.909
C 0.516 -0.911 0.933
C -1.388 -2.108 -0.958
Cl 1.393 -0.724 2.632
H -1.496 2.622 1.567
H -1.782 -0.607 -2.418
H 0.947 -3.882 1.776
H -2.153 2.040 -0.952
H -0.636 -2.218 2.219
H 2.176 -0.622 -0.229
H 2.298 -3.129 -0.624
O -1.498 -2.286 0.445
C -1.672 -0.670 -1.332
H -0.078 3.622 1.856
SMILES: CC(C)[C@H]1[C@H](/C=N/O)CCO[C@H]2CCN[C@@]12Cl

38
C12H21ClN2O2
H 1.884 -0.729 -3.761
C 1.948 1.446 0.277
H -0.482 1.220 1.444
C -2.227 1.439 -0.652
C -0.455 0.559 -1.923
H 2.902 1.784 0.682
H 1.634 -1.856 -1.475
N 1.221 -0.990 -1.789
H 1.718 -1.030 2.685
H 0.115 1.424 -1.573
C -0.867 0.225 1.196
H -1.150 -2.940 4.078
H 0.244 -1.553 0.787
H 2.375 -0.625 0.314
C -1.185 -0.430 2.513
H 2.024 1.470 -0.808
C 1.904 -0.032 2.292
C -0.072 0.192 -3.359
H 2.940 0.236 2.497
H 1.192 2.168 0.592
H 0.321 1.055 -3.890
H 0.546 -1.879 -3.597
C -2.231 0.478 0.524
H -0.971 -0.146 -3.868
C 0.248 -0.525 0.423
C 0.037 -0.650 -1.096
Cl -1.242 -2.009 -1.335
H 1.273 0.666 2.844
H -1.710 0.163 3.262
C 1.650 0.038 0.786
N -0.927 -1.651 2.750
O -1.390 -2.012 4.027
H -2.697 -0.458 0.226
H -2.874 0.926 1.289
C 0.958 -0.937 -3.229
H -3.240 1.792 -0.833
H -1.598 2.312 -0.427
O -1.818 0.858 -1.872
SMILES: CC(C)[C@H]1[C@H](/C=N/O)CCO[C@@H]2CCN[C@]21Cl

27
C8H11BrF2N4O
H 3.090 -2.049 1.403
C 0.591 -1.281 2.223
O -1.562 -0.459 0.136
H 1.114 -3.442 0.610
C 2.683 -1.198 0.860
F -3.478 1.921 0.385
H 1.167 -2.580 -0.933
H -0.336 -2.634 0.003
N -0.729 1.386 -0.928
H 1.384 0.535 -0.304
H -3.401 0.498 -1.001
H 0.952 -2.148 2.775
C -0.242 3.082 -2.023
H 3.108 -1.200 -0.144
F -4.151 2.221 -1.669
H 0.906 -0.380 2.749
H 2.993 -0.288 1.373
N 0.341 2.082 -1.399
C -1.873 2.014 -1.295
C 0.747 -2.569 0.072
N -1.597 3.093 -1.994
C -3.257 1.569 -0.906
Br 0.745 4.391 -2.887
H -0.496 -1.313 2.198
C -0.573 0.165 -0.180
N 0.707 -0.114 0.068
C 1.166 -1.301 0.810
SMILES: CC(C)(C)NC(=O)n1nc(Br)nc1C(F)F

18
C5H9BO3
C -1.163 -2.260 0.178
H 0.170 -2.909 1.684
H -1.947 -0.101 1.413
H -0.972 1.812 0.113
H -1.694 -1.455 -0.305
C -0.905 0.190 1.578
C -0.383 0.943 0.395
H 0.848 3.055 -2.612
O 2.299 1.215 -2.246
H -0.883 0.839 2.454
H 2.752 0.428 -1.946
B 1.186 1.507 -1.504
C -0.380 -2.090 1.243
H -1.253 -3.251 -0.235
O -0.141 -0.947 1.934
O 0.462 2.607 -1.857
H 1.283 -0.230 0.011
C 0.721 0.646 -0.297
SMILES: C=COC/C=C/B(O)O

29
C11H7ClN4O5S
N 0.466 -3.036 1.442
C 0.267 -0.567 0.139
H 1.176 1.123 -0.595
H -1.629 -4.449 1.661
C -1.313 3.479 -2.325
O 4.201 0.989 1.245
S 0.989 4.472 -2.399
C -1.825 -3.512 1.151
O 2.614 -0.259 0.478
N -2.988 -3.196 0.733
C -0.855 -1.377 0.287
C -0.780 1.325 -1.052
H -2.364 3.268 -2.425
N 0.282 0.662 -0.500
H -1.815 -1.077 -0.093
H -1.063 5.424 -3.337
C -0.392 2.626 -1.674
C 1.478 -1.025 0.666
Cl 3.023 -2.824 1.916
C -0.698 -2.593 0.948
N 0.867 3.030 -1.637
H -4.725 -3.847 0.672
O -1.930 0.937 -1.062
C 3.056 0.397 1.577
H 4.499 1.458 2.032
C -0.659 4.585 -2.796
O -3.905 -4.201 1.024
C 1.519 -2.258 1.293
O 2.505 0.445 2.635
SMILES: O=C(O)Oc1c(NC(=O)c2ccsn2)cc(/C=N/O)nc1Cl

29
C11H7ClN4O5S
N 0.417 -0.507 -0.659
C 2.027 -3.646 -1.830
O 0.111 -2.647 0.121
O 1.803 2.847 0.574
S 3.252 -2.169 -3.446
O 2.010 3.370 -1.615
O 0.325 2.162 -1.008
C 2.951 -3.726 -2.836
C -0.445 0.214 0.145
N 2.216 -1.405 -2.439
C -0.466 1.602 -0.025
H 1.638 -4.468 -1.254
C -2.115 0.519 1.835
C -1.293 -0.335 1.104
C 1.643 -2.298 -1.648
C -1.326 2.366 0.745
H 3.445 -4.601 -3.227
C 0.644 -1.858 -0.631
H -3.372 2.213 2.867
N -2.132 1.853 1.655
C -3.008 -0.056 2.842
O -3.994 1.876 3.546
Cl -1.363 4.069 0.522
H 0.937 0.004 -1.359
N -3.858 0.521 3.621
H 2.796 3.819 -1.285
H -1.306 -1.398 1.274
H -2.968 -1.130 2.970
C 1.429 2.810 -0.558
SMILES: O=C(O)Oc1c(NC(=O)c2ccsn2)cc(/C=N\O)nc1Cl